**Conformers of COCCOC(=O)CS(C)(=O)=O (calculated, gas phase, atoms numbered as in the SMILES, hydrogens last, ±0.4 kJ/mol)**

| conformer | shape | energy above the lowest (kJ/mol) |
| --- | --- | --- |
| 1 | C1-O2-C3-C4 -166°; O2-C3-C4-O5 69°; C3-C4-O5-C6 -98°; C4-O5-C6-O7 -15°; O5-C6-C8-S9 -87° | 0.0 |
| 2 | C1-O2-C3-C4 163°; O2-C3-C4-O5 -68°; C3-C4-O5-C6 -82°; C4-O5-C6-O7 -9°; O5-C6-C8-S9 -107° | 1.4 |
| 3 | C1-O2-C3-C4 -81°; O2-C3-C4-O5 77°; C3-C4-O5-C6 84°; C4-O5-C6-O7 2°; O5-C6-C8-S9 109° | 3.8 |
| 4 | C1-O2-C3-C4 180°; O2-C3-C4-O5 177°; C3-C4-O5-C6 84°; C4-O5-C6-O7 6°; O5-C6-C8-S9 106° | 4.1 |
| 5 | C1-O2-C3-C4 -76°; O2-C3-C4-O5 -62°; C3-C4-O5-C6 100°; C4-O5-C6-O7 3°; O5-C6-C8-S9 -111° | 4.4 |